## Geometry, calculated (isolated molecules, Å, at the energy minimum)

18
C6H10ClN
H 2.88 -2.07 -1.79
H 1.92 1.26 0.37
C 2.44 -0.73 -0.24
C 1.52 0.25 0.40
C -1.98 1.16 0.37
C -2.78 -0.10 0.20
H -0.20 -0.68 -0.14
Cl 1.54 -0.12 2.23
H -2.53 2.07 0.59
H -2.16 -0.99 0.28
H -3.29 -0.13 -0.76
H 1.25 -1.22 -1.91
H 3.37 -0.89 0.28
C 2.17 -1.38 -1.37
N 0.22 0.24 -0.13
C -0.66 1.27 0.24
H -3.54 -0.17 0.98
H -0.17 2.22 0.39
SMILES: C=C[C@H](Cl)N/C=C\C

27
C9H16ClN
Cl 2.21 2.70 -0.71
H 0.60 -2.68 2.47
H 0.19 0.71 1.21
H -1.61 5.02 -2.07
H -0.32 -0.88 -1.36
H -1.96 3.25 -1.62
H -1.04 -3.80 0.92
H 2.18 -2.24 -0.10
H 0.54 4.91 -0.93
H -2.01 -2.31 0.87
H 1.35 -1.14 2.04
H -1.44 -3.05 -0.63
H 0.44 2.97 0.80
C -1.18 -2.84 0.40
C 1.25 -2.80 -0.16
C 0.44 -1.73 1.94
C -1.29 4.10 -1.59
C -0.11 4.04 -0.97
C -0.10 -0.74 -0.31
H -0.37 -1.20 2.44
H -0.38 1.49 -1.57
C 0.40 2.83 -0.27
H 1.39 -3.75 0.35
C 0.11 -2.01 0.48
H 1.04 -3.00 -1.21
N -0.31 1.66 -0.58
C -0.04 0.50 0.17
SMILES: C=C[C@H](Cl)N/C=C/C(C)(C)C

27
C9H16ClN
C -0.49 -0.66 1.25
C -3.34 -0.18 -1.04
H 0.59 1.48 -0.54
H -4.10 1.78 -1.25
C 3.24 -0.17 0.94
H -0.79 0.02 -0.65
C 1.81 -1.04 -0.89
H 2.31 1.64 -0.88
C 1.58 1.34 -0.12
C 1.84 -0.10 0.32
H -1.08 -0.97 2.11
H 2.57 -0.74 -1.62
H 0.85 -1.03 -1.40
H 3.47 -1.19 1.25
H 2.01 -2.07 -0.59
H -4.51 0.57 -2.60
N -1.26 -0.46 0.10
C 0.84 -0.54 1.37
C -2.61 -0.06 0.26
H -3.27 -1.17 -1.47
H 3.31 0.47 1.81
H 1.67 2.02 0.73
H 1.24 -0.79 2.35
H -3.07 -0.69 1.02
C -4.02 0.78 -1.66
H 3.99 0.15 0.22
Cl -2.76 1.62 0.97
SMILES: C=C[C@H](Cl)N/C=C\C(C)(C)C

18
C6H9ClFN
Cl 1.33 1.99 0.33
C -1.24 1.59 1.24
H 0.51 0.66 2.05
H 1.97 -2.82 -0.54
H 0.90 -2.68 -2.70
H 0.70 -0.94 -2.43
H -0.63 -0.23 -0.49
C 0.93 -1.25 0.35
F -0.84 -2.09 -1.88
C -1.54 2.83 0.87
H 1.47 -1.32 1.29
H -1.99 0.97 1.71
N -0.09 -0.31 0.36
C 1.22 -2.05 -0.67
C 0.55 -1.93 -2.00
H -0.81 3.47 0.39
C 0.07 0.89 1.08
H -2.53 3.23 1.03
SMILES: C=C[C@H](Cl)N/C=C\CF

20
C6H11ClN2
H -1.73 -1.70 -0.09
H 0.09 -2.36 1.17
C 0.72 -1.56 0.78
C 1.77 -1.15 1.76
C -1.77 -0.01 -1.34
N -0.50 2.04 -0.85
N -0.06 -0.52 0.30
H -0.38 0.97 -2.62
H 1.15 0.85 2.04
H 2.64 0.30 3.00
H 0.41 0.33 0.01
C 1.86 0.07 2.29
H -1.19 2.34 -0.17
Cl 1.64 -2.47 -0.59
H 2.48 -1.92 2.03
C -1.23 -0.79 -0.39
H -1.92 1.80 -2.44
H -0.10 2.88 -1.26
H -2.71 -0.33 -1.76
C -1.15 1.24 -1.90
SMILES: C=C[C@H](Cl)N/C=C\CN